Computed bond dissociation enthalpies (gas phase, 298.15 K, from a machine-learned potential, ±2 kJ/mol)

C#CCCC(=N)O

bond  radicals formed         bond dissociation enthalpy (kJ/mol)
C-C   [C]#C + [CH2]CC(=N)O    521.2
C-C   C#C[CH2] + [CH2]C(=N)O  300.7
C-C   C#CC[CH2] + N=[C]O      400.7
C-O   C#CCC[C]=N + [OH]       447.5
C-H   [C]#CCCC(=N)O + [H]     559.3
C-H   C#C[CH]CC(=N)O + [H]    373.0
C-H   C#CC[CH]C(=N)O + [H]    388.9
N-H   C#CCCC(=[N])O + [H]     415.2
O-H   C#CCCC(=N)[O] + [H]     421.6

C1CC2CNCSC2N1

bond  radicals formed         bond dissociation enthalpy (kJ/mol)
C-H   [CH]1CC2CNCSC2N1 + [H]  378.4
C-H   [CH]1CNC2SCNCC12 + [H]  408.2
C-H   C1C[C]2CNCSC2N1 + [H]   401.1
C-H   [CH]1NCSC2NCCC12 + [H]  398.2
N-H   C1CC2C[N]CSC2N1 + [H]   399.5
C-H   [CH]1NCC2CCNC2S1 + [H]  384.0
C-H   C1CC2CNCS[C]2N1 + [H]   365.5
N-H   C1CC2CNCSC2[N]1 + [H]   391.7

C=CC1CCCC(O)C1

bond  radicals formed          bond dissociation enthalpy (kJ/mol)
C-C   [CH]=C + OC1C[CH]CCC1    417.1
C-O   C=CC1C[CH]CCC1 + [OH]    400.9
C-H   [CH]=CC1CCCC(O)C1 + [H]  464.7
C-H   C=[C]C1CCCC(O)C1 + [H]   452.7
C-H   C=C[C]1CCCC(O)C1 + [H]   353.8
C-H   C=CC1[CH]CCC(O)C1 + [H]  416.8
C-H   C=CC1C[CH]CC(O)C1 + [H]  413.8
C-H   C=CC1CC[CH]C(O)C1 + [H]  417.9
C-H   C=CC1CCC[C](O)C1 + [H]   393.7
O-H   C=CC1CCCC([O])C1 + [H]   442.7
C-H   C=CC1[CH]C(O)CCC1 + [H]  419.3

C#Cc1csc(CN)n1

bond  radicals formed            bond dissociation enthalpy (kJ/mol)
C-C   [C]#C + NCc1n[c]cs1        586.4
C-C   C#Cc1cs[c]n1 + [CH2]N      405.3
C-N   C#Cc1csc([CH2])n1 + [NH2]  305.2
C-H   [C]#Cc1csc(CN)n1 + [H]     540.5
C-H   C#Cc1[c]sc(CN)n1 + [H]     495.0
C-H   C#Cc1csc([CH]N)n1 + [H]    320.1
N-H   C#Cc1csc(C[NH])n1 + [H]    417.3

C#CCCC(O)OC

bond  radicals formed         bond dissociation enthalpy (kJ/mol)
C-C   [C]#C + [CH2]CC(O)OC    524.8
C-C   C#C[CH2] + [CH2]C(O)OC  337.1
C-C   C#CC[CH2] + CO[CH]O     379.9
C-O   C#CCC[CH]OC + [OH]      416.6
C-O   C#CCC[CH]O + C[O]       377.6
C-O   C#CCCC([O])O + [CH3]    350.2
C-H   [C]#CCCC(O)OC + [H]     558.1
C-H   C#C[CH]CC(O)OC + [H]    373.1
C-H   C#CC[CH]C(O)OC + [H]    425.6
C-H   C#CCC[C](O)OC + [H]     405.3
O-H   C#CCCC([O])OC + [H]     442.5
C-H   C#CCCC(O)O[CH2] + [H]   409.9

CC(=O)C1COC(F)C1

bond  radicals formed             bond dissociation enthalpy (kJ/mol)
C-C   [CH3] + O=[C]C1COC(F)C1     356.5
C-C   C[C]=O + FC1C[CH]CO1        338.4
C-F   CC(=O)C1C[CH]OC1 + [F]      492.4
C-H   [CH2]C(=O)C1COC(F)C1 + [H]  401.1
C-H   CC(=O)[C]1COC(F)C1 + [H]    371.9
C-H   CC(=O)C1[CH]OC(F)C1 + [H]   399.4
C-H   CC(=O)C1CO[C](F)C1 + [H]    421.6
C-H   CC(=O)C1[CH]C(F)OC1 + [H]   419.9

CN=CO

bond  radicals formed  bond dissociation enthalpy (kJ/mol)
C-N   [CH3] + [N]=CO   343.4
C-O   [CH]=NC + [OH]   446.6
C-H   [CH2]N=CO + [H]  379.3
C-H   CN=[C]O + [H]    430.6
O-H   CN=C[O] + [H]    406.8

C#CCC(Cl)Cl

bond  radicals formed       bond dissociation enthalpy (kJ/mol)
C-C   [C]#C + [CH2]C(Cl)Cl  519.7
C-C   C#C[CH2] + Cl[CH]Cl   314.0
C-Cl  C#CC[CH]Cl + [Cl]     332.3
C-H   [C]#CCC(Cl)Cl + [H]   559.6
C-H   C#C[CH]C(Cl)Cl + [H]  375.5
C-H   C#CC[C](Cl)Cl + [H]   401.3